Computed bond lengths and angles of C=CO[C@H](/C=C/B(O)O)C(C)=O (gas phase, atoms numbered as in the SMILES, hydrogens last)

| bond | length (Å) |
| --- | --- |
| C1=C2 | 1.333 |
| C2-O3 | 1.359 |
| O3-C4 | 1.412 |
| C4-C5 | 1.499 |
| C5=C6 | 1.337 |
| C6-B7 | 1.557 |
| B7-O8 | 1.361 |
| B7-O9 | 1.368 |
| C4-C10 | 1.536 |
| C10-C11 | 1.501 |
| C10=O12 | 1.209 |
| C1-H13 | 1.079 |
| C1-H14 | 1.078 |
| C2-H15 | 1.080 |
| C4-H16 | 1.094 |
| C5-H17 | 1.084 |
| C6-H18 | 1.085 |
| O8-H19 | 0.959 |
| O9-H20 | 0.957 |
| C11-H21 | 1.090 |
| C11-H22 | 1.090 |
| C11-H23 | 1.085 |

| angle | value (degrees) |
| --- | --- |
| C1-C2-O3 | 127.9 |
| C2-O3-C4 | 116.0 |
| O3-C4-C5 | 109.5 |
| O3-C4-C10 | 112.5 |
| C5-C4-C10 | 107.5 |
| C4-C5-C6 | 125.3 |
| C5-C6-B7 | 121.4 |
| C6-B7-O8 | 119.1 |
| C6-B7-O9 | 122.9 |
| O8-B7-O9 | 117.9 |
| C4-C10-C11 | 117.0 |
| C4-C10-O12 | 119.2 |
| C11-C10-O12 | 123.7 |